# Reaction energies, calculated (isolated molecules, 298.15 K, ±0.8 kcal/mol)

reaction: type; heat of reaction (kcal/mol); Gibbs energy of reaction (kcal/mol)
FC(F)(F)Oc1c[nH]c2ccccc12 + ClCl ⇌ FC(F)(F)Oc1c(Cl)[nH]c2ccccc12 + Cl: chlorination of the aromatic ring; -26.3; -25.9
FC(F)(F)Oc1c[nH]c2ccccc12 + O[N+](=O)[O-] ⇌ O=[N+]([O-])c1cccc2[nH]cc(OC(F)(F)F)c12 + O: nitration of the aromatic ring with nitric acid; -26.4; -24.6
FC(F)(F)Oc1c[nH]c2ccccc12 + ClCl ⇌ FC(F)(F)Oc1c[nH]c2ccc(Cl)cc12 + Cl: chlorination of the aromatic ring; -28.9; -28.3
FC(F)(F)Oc1c[nH]c2ccccc12 + O[N+](=O)[O-] ⇌ O=[N+]([O-])c1[nH]c2ccccc2c1OC(F)(F)F + O: nitration of the aromatic ring with nitric acid; -25.6; -24.0
FC(F)c1c[nH]c2ccccc12 + ClCl ⇌ FC(F)c1c(Cl)[nH]c2ccccc12 + Cl: chlorination of the aromatic ring; -27.1; -26.7
FC(F)c1c[nH]c2ccccc12 + C ⇌ Cc1c[nH]c2ccccc12 + FCF: exchange of groups with methane; 6.6; 4.7
FC(F)c1c[nH]c2ccccc12 + O[N+](=O)[O-] ⇌ O=[N+]([O-])c1ccc2c(C(F)F)c[nH]c2c1 + O: nitration of the aromatic ring with nitric acid; -31.2; -29.8
FC(F)c1c[nH]c2ccccc12 + ClCl ⇌ FC(F)c1c[nH]c2ccc(Cl)cc12 + Cl: chlorination of the aromatic ring; -29.0; -28.5
FC(F)c1c[nH]c2ccccc12 + ClCl ⇌ FC(F)(Cl)c1c[nH]c2ccccc12 + Cl: chlorination of a saturated carbon; -30.2; -29.1
FC(F)c1c[nH]c2ccccc12 + O[N+](=O)[O-] ⇌ O=[N+]([O-])c1cccc2c(C(F)F)c[nH]c12 + O: nitration of the aromatic ring with nitric acid; -33.6; -31.8
Fc1c[nH]c2ccccc12 + O[N+](=O)[O-] ⇌ O=[N+]([O-])c1[nH]c2ccccc2c1F + O: nitration of the aromatic ring with nitric acid; -26.9; -25.5
Fc1c[nH]c2ccccc12 + ClCl ⇌ Fc1c[nH]c2ccc(Cl)cc12 + Cl: chlorination of the aromatic ring; -29.0; -28.5
Fc1c[nH]c2ccccc12 + ClCl ⇌ Fc1c(Cl)[nH]c2ccccc12 + Cl: chlorination of the aromatic ring; -26.1; -25.9
Fc1c[nH]c2ccccc12 + O[N+](=O)[O-] ⇌ O=[N+]([O-])c1ccc2c(F)c[nH]c2c1 + O: nitration of the aromatic ring with nitric acid; -31.4; -30.0
Fc1ccc(-c2c[nH]c3ccccc23)cc1 + ClCl ⇌ Fc1ccc(-c2c[nH]c3cc(Cl)ccc23)cc1 + Cl: chlorination of the aromatic ring; -29.4; -28.8
Fc1ccc(-c2c[nH]c3ccccc23)cc1 + O[N+](=O)[O-] ⇌ O=[N+]([O-])c1cccc2c(-c3ccc(F)cc3)c[nH]c12 + O: nitration of the aromatic ring with nitric acid; -33.9; -32.0
Fc1ccc(-c2c[nH]c3ccccc23)cc1 + ClCl ⇌ Fc1ccc(-c2c[nH]c3c(Cl)cccc23)cc1 + Cl: chlorination of the aromatic ring; -30.4; -29.8
Fc1ccc(-c2c[nH]c3ccccc23)cc1 + O[N+](=O)[O-] ⇌ O=[N+]([O-])c1ccc2[nH]cc(-c3ccc(F)cc3)c2c1 + O: nitration of the aromatic ring with nitric acid; -32.1; -30.5
N#Cc1ccc(-c2c[nH]c3ccccc23)cc1 + ClCl ⇌ N#Cc1ccc(-c2c[nH]c3cc(Cl)ccc23)cc1 + Cl: chlorination of the aromatic ring; -29.1; -28.5
N#Cc1ccc(-c2c[nH]c3ccccc23)cc1 + O ⇌ NC(=O)c1ccc(-c2c[nH]c3ccccc23)cc1: addition of water to the C≡N bond; -17.2; -5.7
N#Cc1ccc(-c2c[nH]c3ccccc23)cc1 + O[N+](=O)[O-] ⇌ N#Cc1ccc(-c2c[nH]c3ccccc23)c([N+](=O)[O-])c1 + O: nitration of the aromatic ring with nitric acid; -24.2; -22.8
N#Cc1ccc(-c2c[nH]c3ccccc23)cc1 + O[N+](=O)[O-] ⇌ N#Cc1ccc(-c2c[nH]c3c([N+](=O)[O-])cccc23)cc1 + O: nitration of the aromatic ring with nitric acid; -33.3; -31.3
N#Cc1ccc(-c2c[nH]c3ccccc23)cc1 + C ⇌ C#N + Cc1ccc(-c2c[nH]c3ccccc23)cc1: exchange of groups with methane; 9.8; 8.6
N#Cc1ccc(-c2c[nH]c3ccccc23)cc1 + ClCl ⇌ N#Cc1ccc(-c2c[nH]c3ccccc23)c(Cl)c1 + Cl: chlorination of the aromatic ring; -26.8; -26.0
NC(=O)c1c[nH]c2ccccc12 + ClCl ⇌ NC(=O)c1c[nH]c2cc(Cl)ccc12 + Cl: chlorination of the aromatic ring; -29.0; -28.6
NC(=O)c1c[nH]c2ccccc12 + O[N+](=O)[O-] ⇌ NC(=O)c1c[nH]c2cccc([N+](=O)[O-])c12 + O: nitration of the aromatic ring with nitric acid; -25.1; -23.3
NC(=O)c1c[nH]c2ccccc12 + C ⇌ Cc1c[nH]c2ccccc12 + NC=O: exchange of groups with methane; 9.8; 6.9
NC(=O)c1c[nH]c2ccccc12 + ClCl ⇌ NC(=O)c1c[nH]c2ccc(Cl)cc12 + Cl: chlorination of the aromatic ring; -29.0; -28.6
NC(=O)c1c[nH]c2ccccc12 + O[N+](=O)[O-] ⇌ NC(=O)c1c[nH]c2ccc([N+](=O)[O-])cc12 + O: nitration of the aromatic ring with nitric acid; -31.4; -30.0
NC(=O)c1c[nH]c2ccccc12 + O ⇌ N + O=C(O)c1c[nH]c2ccccc12: hydrolysis of the C(=O)-N bond; -1.0; -1.0
NCc1c[nH]c2ccccc12 + O[N+](=O)[O-] ⇌ NCc1c([N+](=O)[O-])[nH]c2ccccc12 + O: nitration of the aromatic ring with nitric acid; -31.0; -29.1
NCc1c[nH]c2ccccc12 + ClCl ⇌ NC(Cl)c1c[nH]c2ccccc12 + Cl: chlorination of a saturated carbon; -35.6; -34.4
NCc1c[nH]c2ccccc12 + ClCl ⇌ NCc1c[nH]c2cccc(Cl)c12 + Cl: chlorination of the aromatic ring; -30.2; -29.2
NCc1c[nH]c2ccccc12 + O[N+](=O)[O-] ⇌ NCc1c[nH]c2c([N+](=O)[O-])cccc12 + O: nitration of the aromatic ring with nitric acid; -34.7; -32.8
NCc1c[nH]c2ccccc12 + C ⇌ CN + Cc1c[nH]c2ccccc12: exchange of groups with methane; 4.0; 2.0
NCc1c[nH]c2ccccc12 + ClCl ⇌ NCc1c(Cl)[nH]c2ccccc12 + Cl: chlorination of the aromatic ring; -28.3; -28.1
Nc1ccc(-c2c[nH]c3ccccc23)cc1 + O[N+](=O)[O-] ⇌ Nc1ccc(-c2c([N+](=O)[O-])[nH]c3ccccc23)cc1 + O: nitration of the aromatic ring with nitric acid; -29.2; -27.5
Nc1ccc(-c2c[nH]c3ccccc23)cc1 + ClCl ⇌ Nc1ccc(-c2c[nH]c3ccc(Cl)cc23)cc1 + Cl: chlorination of the aromatic ring; -29.6; -29.0
Nc1ccc(-c2c[nH]c3ccccc23)cc1 + O[N+](=O)[O-] ⇌ Nc1ccc(-c2c[nH]c3ccccc23)c([N+](=O)[O-])c1 + O: nitration of the aromatic ring with nitric acid; -27.4; -25.6
Nc1ccc(-c2c[nH]c3ccccc23)cc1 + ClCl ⇌ Nc1ccc(-c2c[nH]c3cccc(Cl)c23)cc1 + Cl: chlorination of the aromatic ring; -27.8; -27.1
O=C(O)Cc1c[nH]c2ccccc12 + ClCl ⇌ O=C(O)Cc1c[nH]c2ccc(Cl)cc12 + Cl: chlorination of the aromatic ring; -29.4; -28.8
O=C(O)Cc1c[nH]c2ccccc12 + C ⇌ CCc1c[nH]c2ccccc12 + O=CO: exchange of groups with methane; 8.8; 6.7
O=C(O)Cc1c[nH]c2ccccc12 + C ⇌ CC(=O)O + Cc1c[nH]c2ccccc12: exchange of groups with methane; 1.1; -1.7
O=C(O)Cc1c[nH]c2ccccc12 + CO ⇌ COC(=O)Cc1c[nH]c2ccccc12 + O: esterification with methanol; -5.2; -3.9
O=C(O)Cc1c[nH]c2ccccc12 + ClCl ⇌ O=C(O)C(Cl)c1c[nH]c2ccccc12 + Cl: chlorination of a saturated carbon; -25.7; -24.9
O=C(O)Cc1c[nH]c2ccccc12 + O[N+](=O)[O-] ⇌ O=C(O)Cc1c[nH]c2cc([N+](=O)[O-])ccc12 + O: nitration of the aromatic ring with nitric acid; -32.6; -31.0
O=C(O)Cc1c[nH]c2ccccc12 + ClCl ⇌ O=C(O)Cc1c[nH]c2cc(Cl)ccc12 + Cl: chlorination of the aromatic ring; -29.7; -29.2
O=C(O)Cc1c[nH]c2ccccc12 ⇌ Cc1c[nH]c2ccccc12 + O=C=O: loss of carbon dioxide; -7.9; -18.8
O=C(O)c1c[nH]c2ccccc12 + CN ⇌ CNC(=O)c1c[nH]c2ccccc12 + O: condensation of the acid with methylamine; -4.6; -3.9
O=C(O)c1c[nH]c2ccccc12 + O[N+](=O)[O-] ⇌ O=C(O)c1c[nH]c2cccc([N+](=O)[O-])c12 + O: nitration of the aromatic ring with nitric acid; -23.7; -22.1
O=C(O)c1c[nH]c2ccccc12 ⇌ c1ccc2[nH]ccc2c1 + O=C=O: loss of carbon dioxide; -1.3; -12.0
O=C(O)c1c[nH]c2ccccc12 + CO ⇌ COC(=O)c1c[nH]c2ccccc12 + O: esterification with methanol; -4.6; -3.4
O=C(O)c1c[nH]c2ccccc12 + C ⇌ Cc1c[nH]c2ccccc12 + O=CO: exchange of groups with methane; 12.6; 10.1
O=C(O)c1c[nH]c2ccccc12 + ClCl ⇌ O=C(O)c1c[nH]c2cc(Cl)ccc12 + Cl: chlorination of the aromatic ring; -29.2; -28.7
O=C(O)c1c[nH]c2ccccc12 + ClCl ⇌ O=C(O)c1c[nH]c2c(Cl)cccc12 + Cl: chlorination of the aromatic ring; -30.2; -29.7
O=C(O)c1c[nH]c2ccccc12 + O[N+](=O)[O-] ⇌ O=C(O)c1c[nH]c2cc([N+](=O)[O-])ccc12 + O: nitration of the aromatic ring with nitric acid; -31.2; -29.8
O=[N+]([O-])c1c[nH]c2ccccc12 + ClCl ⇌ O=[N+]([O-])c1c(Cl)[nH]c2ccccc12 + Cl: chlorination of the aromatic ring; -24.0; -23.6
O=[N+]([O-])c1c[nH]c2ccccc12 + 3 [H][H] ⇌ Nc1c[nH]c2ccccc12 + 2 O: reduction of the nitro group with hydrogen; -104.1; -101.6
O=[N+]([O-])c1c[nH]c2ccccc12 + ClCl ⇌ O=[N+]([O-])c1c[nH]c2ccc(Cl)cc12 + Cl: chlorination of the aromatic ring; -28.5; -28.1
O=[N+]([O-])c1c[nH]c2ccccc12 + O[N+](=O)[O-] ⇌ O=[N+]([O-])c1cccc2[nH]cc([N+](=O)[O-])c12 + O: nitration of the aromatic ring with nitric acid; -22.1; -20.5
O=[N+]([O-])c1c[nH]c2ccccc12 + O[N+](=O)[O-] ⇌ O=[N+]([O-])c1c[nH]c2c([N+](=O)[O-])cccc12 + O: nitration of the aromatic ring with nitric acid; -32.3; -30.7
O=[N+]([O-])c1ccc(-c2c[nH]c3ccccc23)cc1 + O[N+](=O)[O-] ⇌ O=[N+]([O-])c1ccc(-c2c[nH]c3ccc([N+](=O)[O-])cc23)cc1 + O: nitration of the aromatic ring with nitric acid; -31.4; -29.7
O=[N+]([O-])c1ccc(-c2c[nH]c3ccccc23)cc1 + ClCl ⇌ O=[N+]([O-])c1ccc(-c2c(Cl)[nH]c3ccccc23)cc1 + Cl: chlorination of the aromatic ring; -27.3; -26.7
O=[N+]([O-])c1ccc(-c2c[nH]c3ccccc23)cc1 + ClCl ⇌ O=[N+]([O-])c1ccc(-c2c[nH]c3ccccc23)cc1Cl + Cl: chlorination of the aromatic ring; -22.3; -21.7
O=[N+]([O-])c1ccc(-c2c[nH]c3ccccc23)cc1 + O[N+](=O)[O-] ⇌ O=[N+]([O-])c1ccc(-c2c[nH]c3c([N+](=O)[O-])cccc23)cc1 + O: nitration of the aromatic ring with nitric acid; -33.2; -31.2
O=[N+]([O-])c1ccc(-c2c[nH]c3ccccc23)cc1 + 3 [H][H] ⇌ Nc1ccc(-c2c[nH]c3ccccc23)cc1 + 2 O: reduction of the nitro group with hydrogen; -108.1; -105.1